# Calculated tautomers (isolated molecules, 298.15 K, from a machine-learned potential, ±0.5 kcal/mol)

| tautomer A | tautomer B | ΔH (A to B) (kcal/mol) | ΔG (A to B) (kcal/mol) | B at equilibrium (%) |
| --- | --- | --- | --- | --- |
| C=C(N)C(O)NCSC | CSCNC(=O)C(C)N | -25.1 | -25.7 | >99 |
| CSCNC(O)C(C)=N | CSCNC(=O)C(C)N | -22.5 | -22.1 | >99 |
| CSCN=C(O)C(C)N | CSCNC(=O)C(C)N | -14.2 | -14.1 | >99 |
| CSCNC(O)=C(C)N | CSCNC(=O)C(C)N | -25.1 | -24.8 | >99 |
| CSCN=C(O)C(N)Br | CSCNC(=O)C(N)Br | -13.3 | -13.6 | >99 |
| CSCNC(O)C(=N)Br | CSCNC(=O)C(N)Br | -25.3 | -25.2 | >99 |
| CSCNC(O)=C(N)Br | CSCNC(=O)C(N)Br | -23.9 | -24.0 | >99 |
| CSCNC(O)C(=N)C#N | CSCNC(=O)C(N)C#N | -22.1 | -22.2 | >99 |
| CSCNC(O)=C(N)C#N | CSCNC(=O)C(N)C#N | -13.1 | -13.3 | >99 |
| CSCN=C(O)C(N)C#N | CSCNC(=O)C(N)C#N | -13.4 | -13.5 | >99 |
| CSCN=C(O)C(N)=C(O)O | CSCNC(=O)C(N)C(=O)O | -23.6 | -24.1 | >99 |
| CSCNC(=O)C(=N)C(O)O | CSCNC(=O)C(N)C(=O)O | -22.6 | -22.2 | >99 |
| CSCN=C(O)C(N)C(=O)O | CSCNC(=O)C(N)C(=O)O | -15.1 | -15.0 | >99 |
| CSCNC(O)C(=N)C(=O)O | CSCNC(=O)C(N)C(=O)O | -26.7 | -26.6 | >99 |
| CSCNC(O)C(=N)C(C)C | CSCNC(=O)C(N)C(C)C | -21.2 | -21.2 | >99 |
| CSCNC(O)C(N)=C(C)C | CSCNC(=O)C(N)C(C)C | -24.7 | -24.4 | >99 |
| CSCN=C(O)C(N)C(C)C | CSCNC(=O)C(N)C(C)C | -14.0 | -14.4 | >99 |
| CSCNC(O)=C(N)C(C)C | CSCNC(=O)C(N)C(C)C | -24.8 | -25.1 | >99 |
| CSCNC(O)C(=N)C(F)(F)F | CSCNC(=O)C(N)C(F)(F)F | -27.3 | -26.9 | >99 |
| CSCN=C(O)C(N)C(F)(F)F | CSCNC(=O)C(N)C(F)(F)F | -13.3 | -13.3 | >99 |
| CSCNC(O)=C(N)C(F)(F)F | CSCNC(=O)C(N)C(F)(F)F | -21.1 | -20.7 | >99 |
| CSCNC(O)=C(N)C(=N)O | CSCNC(=O)C(N)C(N)=O | -30.6 | -30.8 | >99 |
| CSCNC(O)C(=N)C(N)=O | CSCNC(=O)C(N)C(N)=O | -26.1 | -27.0 | >99 |
| CSCNC(=O)C(N)C(=N)O | CSCNC(=O)C(N)C(N)=O | -12.0 | -12.4 | >99 |
| CSCN=C(O)C(N)=C(N)O | CSCNC(=O)C(N)C(N)=O | -24.6 | -24.9 | >99 |
| CSCNC(O)C(=N)C1CO1 | CSCNC(=O)C(N)C1CO1 | -21.8 | -21.3 | >99 |
| CSCN=C(O)C(N)C1CO1 | CSCNC(=O)C(N)C1CO1 | -16.0 | -15.6 | >99 |
| CSCNC(O)C(N)=C1CO1 | CSCNC(=O)C(N)C1CO1 | -37.4 | -36.4 | >99 |
| CSCNC(O)=C(N)C1CO1 | CSCNC(=O)C(N)C1CO1 | -24.8 | -24.3 | >99 |